## Computed geometry and vibrations of O/N=C/c1ccc2ncncc2c1, C9H7N3O (isolated molecules, Å, at the energy minimum)

20
O/N=C/c1ccc2ncncc2c1
H 4.3854 -0.5074 -3.0808
C -3.0410 0.8590 1.9887
C -0.9804 -0.3800 0.8257
H 2.2484 -1.9839 -1.0885
N -2.2853 1.6101 1.2241
C 0.9506 -0.2642 -0.6220
C -0.3680 1.7359 -0.2176
C 0.1214 -0.9981 0.1925
H 1.3577 1.6784 -1.4661
O 3.8689 -1.1017 -2.5320
H -1.7422 -2.1175 1.8750
H -3.8810 1.3406 2.4703
H -0.5745 2.7866 -0.3603
C 0.6923 1.1220 -0.8225
N -2.8970 -0.4665 2.2557
H 0.3049 -2.0533 0.3556
N 2.8685 -0.2684 -2.0320
C 2.0830 -0.9241 -1.2672
C -1.8795 -1.0594 1.6768
C -1.2322 0.9921 0.6247

Vibrational wavenumbers, cm⁻¹: 58, 124, 132, 173, 197, 314, 341, 345, 405, 420, 460, 484, 531, 543, 616, 652, 667, 794, 801, 815, 865, 888, 913, 948, 964, 972, 1006, 1006, 1009, 1096, 1162, 1192, 1231, 1268, 1289, 1295, 1344, 1391, 1416, 1429, 1466, 1471, 1534, 1611, 1619, 1670, 1681, 3124, 3150, 3169, 3194, 3203, 3217, 3840
Zero-point energy: 392 kJ/mol
Entropy at 298.15 K (vibrations below 60 cm^-1 counted as 60): 413.4 J/(mol K)
Rotational constants (GHz): 2.861, 0.400, 0.351